Geometry, computed (gas phase, Å, at the energy minimum)

40
C13H17FN6O3
N 2.287 -2.551 0.320
H -0.889 0.060 -4.560
C -1.457 1.116 -0.121
H -2.425 2.378 1.365
H -0.992 -0.766 2.805
C -1.642 0.711 -1.553
C 0.476 0.714 2.463
C -2.621 1.971 0.375
H 1.579 -1.084 2.309
C 2.890 0.531 1.957
O 3.624 0.822 1.048
C -0.915 0.166 2.244
H 1.375 -2.952 0.513
N -2.606 -0.013 -3.483
H -0.549 1.713 -0.050
N -0.141 -1.013 0.267
C -2.452 -0.961 0.748
C -1.219 -0.149 0.769
N -3.438 -1.565 0.750
C 1.186 -0.377 0.316
H 3.217 -3.069 -1.249
H -2.771 2.807 -0.305
H 0.681 0.786 3.533
C -0.674 0.645 -2.537
H -1.651 0.857 2.649
H -0.355 -1.233 -0.702
H -3.547 1.397 0.413
C 1.542 -0.126 1.779
F 0.554 2.018 1.964
H 0.382 0.858 -2.519
O 3.040 -3.503 -0.397
O 2.638 0.120 -1.961
N -1.294 0.212 -3.656
H 3.171 0.736 3.006
H 3.407 0.207 -2.529
H 1.245 0.566 -0.229
C -2.823 0.285 -2.207
C 2.147 -1.335 -0.335
H -3.814 0.177 -1.800
N 2.832 -1.155 -1.401
SMILES: C[C@H](c1cn[nH]c1)[C@]1(C#N)C[C@H](F)[C@H](C=O)[C@@H](/C(=N\O)NO)N1

40
C13H17FN6O3
N 3.062 0.650 -2.757
H -2.611 0.406 -2.708
O 2.153 0.882 4.293
H -1.429 -0.671 3.219
C -1.313 -0.103 2.297
C 1.328 -0.701 -3.241
H 3.315 -1.003 -3.906
N -0.410 -2.830 -1.199
F -2.438 -1.933 1.343
C 0.832 0.314 -2.448
N 0.941 0.542 3.650
C -0.569 0.497 -1.951
H 2.357 -0.743 0.218
H 0.131 1.163 0.412
H 0.859 -1.566 -3.677
O -1.343 2.244 1.791
C 1.197 0.002 2.513
H -0.695 1.549 -1.672
N 2.648 -0.458 -3.393
H -1.378 0.699 -3.932
H 0.109 -1.518 1.537
C 1.961 1.119 -2.181
C -0.580 -1.723 -0.910
O 2.633 -1.142 1.055
H 2.012 2.021 -1.593
H -1.576 -0.916 -3.252
N 0.213 0.153 0.328
H 1.852 1.214 5.141
C -0.803 -0.289 -0.628
C -2.419 -0.540 1.336
C -1.601 0.149 -3.020
H -3.394 -0.216 1.703
C -2.228 -0.063 -0.092
H -2.966 -0.565 -0.716
H 3.206 -0.105 2.645
C 0.045 -0.433 1.656
C -1.450 1.370 2.623
H -2.419 1.011 -0.121
N 2.458 -0.083 1.969
H -1.691 1.619 3.666
SMILES: C[C@H](c1cn[nH]c1)[C@]1(C#N)C[C@@H](F)[C@H](C=O)[C@H](/C(=N/O)NO)N1

40
C13H17FN6O3
H 4.002 0.796 -0.714
F -0.487 -1.792 3.376
C -3.252 -0.394 -0.502
H 1.894 -2.445 1.497
H -3.539 -0.979 0.369
C 2.372 0.868 0.415
C -0.434 -0.993 2.242
O 3.453 -1.049 -0.337
C -1.812 0.110 -0.404
C -0.998 -2.010 -1.363
C 0.986 -0.471 2.063
C 2.009 -1.586 2.174
O 1.899 2.521 1.814
N -0.728 2.642 -2.801
H -0.344 3.507 -3.133
H 0.742 -0.132 -1.253
H -1.730 0.714 0.502
N 3.116 0.311 -0.632
N -1.192 -2.749 -2.231
C -1.457 0.989 -1.565
H -3.928 0.455 -0.576
H 0.347 1.128 0.820
N -1.169 1.741 -3.691
C -0.919 -1.821 1.066
C -1.612 0.733 -2.949
H 1.216 0.241 2.855
H 2.392 3.266 2.164
H -1.952 -2.118 1.230
N 2.839 1.933 0.946
H -1.101 -0.148 2.425
H -3.390 -1.012 -1.388
C 1.023 0.272 0.715
C -0.876 2.240 -1.520
H -0.573 2.859 -0.692
H -2.021 -0.140 -3.429
O 2.905 -1.547 2.979
N 0.620 -0.621 -0.371
H -0.321 -2.729 1.007
C -0.776 -1.055 -0.260
H 2.797 -1.536 -0.847
SMILES: C[C@H](c1cn[nH]c1)[C@]1(C#N)C[C@@H](F)[C@@H](C=O)[C@@H](/C(=N\O)NO)N1

46
C16H22ClN3O2S2
H -0.479 1.112 1.330
C -0.028 -1.482 -0.280
H 1.598 -2.986 1.330
H -1.851 -0.688 3.764
C 0.276 2.137 -1.827
C -0.205 -2.220 5.365
S 1.094 -0.786 -5.077
H -0.350 -3.275 5.590
H 0.514 -2.342 -0.672
H 0.739 -1.916 5.814
C -0.157 -2.015 3.883
C -1.067 -1.198 3.218
H -3.612 1.701 -1.511
Cl 3.054 -1.511 -0.762
S 1.648 2.168 1.023
O -1.010 1.557 -3.583
H -2.075 0.285 -0.084
C 2.333 0.519 0.818
C -2.654 2.043 -1.113
C 0.522 -0.627 -2.457
H -1.919 0.202 -1.839
C -0.046 1.758 0.572
H -3.434 3.393 0.059
H -0.445 -0.998 -2.776
H -1.052 -1.572 -0.640
H -2.238 2.769 -1.812
H -1.011 -1.648 5.817
N -0.023 2.394 -3.042
O -2.851 2.641 0.170
H 2.516 0.701 -1.289
H 1.041 2.814 -1.462
H -1.043 1.860 -4.494
H -0.597 2.695 0.601
C -0.068 -1.624 1.217
C -1.748 0.831 -0.970
C 2.071 -0.000 -0.585
H 2.474 -0.170 -3.171
N -1.034 -1.004 1.899
C 0.602 -0.243 -0.993
H 3.407 0.607 0.964
C 0.828 -2.465 1.884
H 1.943 -0.152 1.578
N 0.795 -2.660 3.199
C -0.235 1.116 -0.821
H 2.307 -1.207 -5.451
C 1.472 -0.513 -3.383
SMILES: Cc1cnc(C[C@]2(/C=C/S)[C@H](Cl)CSC[C@]2(/C=N\O)CCO)cn1